Distorted molecules: computed positions (Å), relaxed positions (Å), forces (eV/Å, ±0.009) and work on the way back, half of force times distance (eV); atoms in the order of the SMILES, hydrogens last

N[C@H](CBr)c1ccc([N+](=O)[O-])cc1

atom x y z x0 y0 z0 Fx Fy Fz work
N1 -1.446 -2.199 -0.822 -1.464 -2.217 -0.836 -1.317 -0.770 -1.368 0.028
C2 -1.572 -0.757 -0.709 -1.583 -0.770 -0.741 0.903 -0.440 -2.489 0.038
C3 -1.598 -0.121 -2.142 -1.571 -0.173 -2.139 0.554 -2.113 0.366 0.063
Br4 -3.152 -0.731 -3.125 -3.137 -0.722 -3.159 -0.159 0.036 -0.080 0.000
C5 -0.403 -0.193 -0.025 -0.407 -0.186 0.011 1.127 1.192 1.512 0.029
C6 -0.593 0.991 0.796 -0.580 0.967 0.776 0.156 -2.391 -2.141 0.051
C7 0.477 1.555 1.395 0.493 1.553 1.433 1.198 1.159 1.915 0.045
C8 1.742 0.969 1.342 1.740 0.964 1.307 0.463 -2.418 -2.482 0.049
N9 2.892 1.550 1.981 2.883 1.574 2.000 -1.162 2.747 2.158 0.059
O10 2.689 2.573 2.669 2.669 2.574 2.670 -0.488 -0.504 -0.612 0.004
O11 3.982 1.075 1.908 3.976 1.046 1.862 1.492 -1.596 -0.894 0.039
C12 1.999 -0.191 0.534 1.948 -0.182 0.556 -4.839 1.703 0.290 0.134
C13 0.873 -0.785 -0.159 0.863 -0.755 -0.094 0.489 2.951 2.340 0.118
H14 -2.254 -2.576 -1.385 -2.226 -2.584 -1.393 1.190 0.625 0.664 0.012
H15 -1.547 -2.640 0.074 -1.532 -2.634 0.083 0.099 0.009 0.459 0.003
H16 -2.466 -0.456 -0.287 -2.502 -0.438 -0.244 -1.837 0.699 1.350 0.068
H17 -0.732 -0.489 -2.696 -0.706 -0.517 -2.698 -0.133 0.122 0.035 -0.003
H18 -1.624 0.930 -2.151 -1.602 0.911 -2.108 -0.092 1.206 0.232 -0.007
H19 -1.580 1.398 0.859 -1.564 1.408 0.866 -0.320 0.256 0.169 -0.001
H20 0.378 2.416 2.059 0.378 2.441 2.034 -0.030 -0.175 -0.390 0.003
H21 2.915 -0.624 0.477 2.937 -0.604 0.490 2.568 -0.978 -0.065 0.018
H22 0.998 -1.671 -0.683 0.989 -1.654 -0.679 0.140 -1.320 -0.969 -0.014

Sum of the work: 0.736 eV. Energy above the relaxed shape: 0.739 eV

C=C[C@H](S)OC/C=C/c1ccco1

atom x y z x0 y0 z0 Fx Fy Fz work
C1 3.644 0.727 1.087 3.691 0.736 1.195 1.454 -0.533 1.722 0.125
C2 3.204 -0.491 1.370 3.213 -0.496 1.344 1.440 0.048 -0.656 0.015
C3 1.818 -0.757 1.274 1.763 -0.827 1.249 5.976 -12.859 3.456 0.243
S4 1.038 -1.182 2.972 1.068 -1.262 2.891 0.280 0.283 -0.746 0.023
O5 1.723 -1.994 0.356 1.632 -1.859 0.306 -0.228 2.455 1.235 0.145
C6 0.371 -2.138 -0.051 0.286 -2.151 -0.070 0.917 3.611 -1.620 -0.047
C7 -0.208 -0.829 -0.810 -0.361 -1.009 -0.784 -5.468 -1.621 4.874 0.628
C8 -1.618 -0.299 -0.242 -1.450 -0.388 -0.312 12.076 -1.000 -11.775 1.471
C9 -2.099 0.702 -0.984 -2.122 0.713 -0.958 1.148 0.851 -1.482 -0.028
C10 -3.062 1.470 -0.658 -3.198 1.464 -0.587 -8.358 1.740 8.022 0.848
C11 -3.317 2.446 -1.564 -3.402 2.422 -1.628 -4.694 4.270 -2.327 0.223
C12 -2.541 2.170 -2.562 -2.439 2.180 -2.549 3.175 -3.295 3.613 0.169
O13 -1.602 1.205 -2.129 -1.649 1.144 -2.161 0.076 -1.028 -1.778 0.058
H14 4.658 0.924 1.395 4.748 0.941 1.276 0.355 0.369 -0.713 0.062
H15 2.978 1.531 1.011 3.034 1.571 0.994 -0.779 1.036 -0.488 0.003
H16 3.887 -1.342 1.517 3.872 -1.335 1.538 -0.489 0.534 0.181 0.007
H17 1.212 -0.158 1.051 1.187 0.055 0.956 -8.075 9.257 -4.095 1.281
H18 1.887 -2.158 3.251 1.963 -2.222 3.154 0.263 -0.278 0.103 0.014
H19 0.314 -2.979 -0.634 0.372 -3.018 -0.723 0.367 -1.749 -2.268 0.146
H20 -0.172 -2.478 0.750 -0.294 -2.429 0.812 -1.873 0.287 2.377 0.195
H21 0.100 -0.557 -1.782 0.092 -0.679 -1.710 0.443 0.344 -0.717 -0.049
H22 -1.840 -0.619 0.565 -1.890 -0.711 0.625 -3.424 -3.651 10.001 0.554
H23 -3.827 1.357 0.333 -3.766 1.345 0.318 2.598 0.064 -2.755 0.100
H24 -4.139 3.247 -1.836 -4.160 3.183 -1.684 1.480 -1.863 1.671 0.171
H25 -2.224 2.478 -3.405 -2.191 2.630 -3.493 1.341 2.729 -5.833 0.486

Sum of the work: 6.841 eV. Energy above the relaxed shape: 6.935 eV

CS[C@H]1CCC=C1c1ccc([N+](=O)[O-])cc1

atom x y z x0 y0 z0 Fx Fy Fz work
C1 3.129 0.083 -2.497 3.121 0.060 -2.414 -0.096 -1.736 5.338 0.242
S2 1.658 0.901 -1.784 1.658 0.901 -1.784 0.001 0.133 -0.412 0.000
C3 1.688 0.278 -0.070 1.688 0.278 -0.070 0.208 -0.116 -0.092 0.000
C4 2.734 0.993 0.795 2.734 0.993 0.795 0.010 -0.018 0.025 0.000
C5 1.992 2.213 1.356 1.992 2.213 1.356 0.006 0.021 -0.012 0.000
C6 0.565 1.747 1.361 0.565 1.747 1.361 0.009 0.014 0.003 0.000
C7 0.384 0.656 0.600 0.384 0.656 0.600 -0.008 0.018 -0.084 0.000
C8 -0.871 -0.073 0.384 -0.871 -0.073 0.384 -0.017 -0.021 -0.013 0.000
C9 -1.977 0.137 1.220 -1.977 0.137 1.220 0.018 -0.008 -0.022 0.000
C10 -3.160 -0.556 1.032 -3.160 -0.556 1.032 -0.027 0.002 0.031 0.000
C11 -3.231 -1.480 -0.001 -3.231 -1.480 -0.001 0.001 -0.017 -0.008 0.000
N12 -4.476 -2.229 -0.199 -4.476 -2.229 -0.199 -0.025 0.013 -0.006 0.000
O13 -4.501 -3.062 -1.094 -4.501 -3.062 -1.094 0.002 0.008 0.008 0.000
O14 -5.415 -1.975 0.543 -5.415 -1.975 0.543 0.025 -0.006 -0.008 0.000
C15 -2.160 -1.723 -0.844 -2.160 -1.723 -0.844 -0.024 -0.007 0.001 0.000
C16 -0.983 -1.015 -0.645 -0.983 -1.015 -0.645 0.013 0.013 0.023 0.000
H17 3.002 -1.020 -2.347 3.002 -1.020 -2.347 0.109 0.856 -0.487 0.000
H18 3.225 0.340 -3.459 3.225 0.340 -3.459 0.344 0.942 -3.504 0.000
H19 4.016 0.367 -1.876 4.016 0.367 -1.876 -0.582 -0.078 -0.808 0.000
H20 1.842 -0.802 -0.118 1.842 -0.802 -0.118 0.005 -0.015 0.026 0.000
H21 3.633 1.251 0.240 3.633 1.251 0.240 0.002 0.000 -0.001 0.000
H22 3.015 0.331 1.617 3.015 0.331 1.617 -0.002 0.014 -0.004 0.000
H23 2.104 3.084 0.704 2.104 3.084 0.704 -0.002 -0.010 0.010 0.000
H24 2.346 2.502 2.345 2.346 2.502 2.345 -0.001 -0.007 -0.001 0.000
H25 -0.220 2.267 1.891 -0.220 2.267 1.891 0.006 -0.007 0.003 0.000
H26 -1.905 0.838 2.038 -1.905 0.838 2.038 -0.002 0.010 0.010 0.000
H27 -4.015 -0.404 1.672 -4.015 -0.404 1.672 0.022 -0.002 -0.016 0.000
H28 -2.257 -2.449 -1.636 -2.257 -2.449 -1.636 0.003 0.002 0.004 0.000
H29 -0.151 -1.177 -1.314 -0.151 -1.177 -1.314 0.001 0.002 -0.003 0.000

Sum of the work: 0.242 eV. Energy above the relaxed shape: 0.228 eV